Calculated isomers (isolated molecules, 298.15 K)

C7H12F2N2O (±0.9 kJ/mol):

isomer: ΔH relative to the lowest isomer listed (kJ/mol)
NC(=O)[C@H]1CNC[C@@H]1CC(F)F: 3
NC(=O)[C@H]1CNC[C@H]1CC(F)F: 0

C10H9N7O3 (±4 kJ/mol):

C#Cc1nnc(N(C)C)nc1OC(=O)c1n[nH]c(O)n1: 174
NC(=O)O/N=C\c1nncn1C(=O)Nc1ccncc1: 0